A relaxed molecule, calculated positions (Å). Atoms in no particular order

atom  x (Å)   y (Å)   z (Å)
C1    -0.666  -0.670  1.455
H2    -1.807  -1.591  -0.120
C3    -0.530  -1.947  2.251
C4    1.165   0.829   0.600
H5    0.689   -2.450  -0.111
O6    0.047   -1.732  3.446
H7    -0.770  0.155   2.161
C8    3.954   0.298   -1.799
C9    1.132   -1.463  -0.136
S10   -2.584  1.984   0.462
C11   -2.405  2.847   -1.007
H12   0.739   1.629   1.189
H13   -2.787  -0.922  1.170
C14   -1.973  2.035   -2.014
C15   0.588   -0.438  0.639
H16   -2.642  3.896   -1.051
H17   2.714   2.062   -0.236
H18   2.665   -2.019  -1.533
N19   4.879   0.503   -2.466
C20   -1.780  0.693   -1.582
H21   0.135   -2.596  3.869
H22   -1.430  -0.106  -2.219
O23   -0.866  -3.038  1.872
C24   2.240   -1.227  -0.936
C25   -2.074  0.505   -0.260
H26   -1.803  2.377   -3.022
C27   -1.909  -0.739  0.550
C28   2.810   0.048   -0.970
C29   2.270   1.078   -0.201

SMILES: N#Cc1ccc([C@@H](Cc2cccs2)C(=O)O)cc1